Bond lengths and angles (computed, gas phase, atoms numbered as in the SMILES, hydrogens last)

CC(=O)OCC(=O)/N=C/C(F)(F)F

{"bond": "C1-C2", "length_angstrom": 1.494}
{"bond": "C2=O3", "length_angstrom": 1.206}
{"bond": "C2-O4", "length_angstrom": 1.349}
{"bond": "O4-C5", "length_angstrom": 1.419}
{"bond": "C5-C6", "length_angstrom": 1.519}
{"bond": "C6=O7", "length_angstrom": 1.200}
{"bond": "C6-N8", "length_angstrom": 1.410}
{"bond": "N8=C9", "length_angstrom": 1.262}
{"bond": "C9-C10", "length_angstrom": 1.510}
{"bond": "C10-F11", "length_angstrom": 1.337}
{"bond": "C10-F12", "length_angstrom": 1.321}
{"bond": "C10-F13", "length_angstrom": 1.336}
{"bond": "C1-H14", "length_angstrom": 1.086}
{"bond": "C1-H15", "length_angstrom": 1.084}
{"bond": "C1-H16", "length_angstrom": 1.089}
{"bond": "C5-H17", "length_angstrom": 1.088}
{"bond": "C5-H18", "length_angstrom": 1.087}
{"bond": "C9-H19", "length_angstrom": 1.089}

{"angle": "C1-C2-O3", "value_degrees": 126.1}
{"angle": "C1-C2-O4", "value_degrees": 111.6}
{"angle": "O3-C2-O4", "value_degrees": 122.2}
{"angle": "C2-O4-C5", "value_degrees": 113.0}
{"angle": "O4-C5-C6", "value_degrees": 110.3}
{"angle": "C5-C6-O7", "value_degrees": 123.8}
{"angle": "C5-C6-N8", "value_degrees": 112.6}
{"angle": "O7-C6-N8", "value_degrees": 123.4}
{"angle": "C6-N8-C9", "value_degrees": 117.2}
{"angle": "N8-C9-C10", "value_degrees": 120.0}
{"angle": "C9-C10-F11", "value_degrees": 109.6}
{"angle": "C9-C10-F12", "value_degrees": 113.1}
{"angle": "C9-C10-F13", "value_degrees": 109.6}
{"angle": "F11-C10-F12", "value_degrees": 108.4}

N#Cc1nc(OCCN)[nH]c1[C@@](O)(C=O)c1cc(S)ncn1

{"bond": "N1#C2", "length_angstrom": 1.158}
{"bond": "C2-C3", "length_angstrom": 1.423}
{"bond": "C3:N4", "length_angstrom": 1.388}
{"bond": "N4:C5", "length_angstrom": 1.304}
{"bond": "C5-O6", "length_angstrom": 1.328}
{"bond": "O6-C7", "length_angstrom": 1.446}
{"bond": "C7-C8", "length_angstrom": 1.508}
{"bond": "C8-N9", "length_angstrom": 1.460}
{"bond": "C5:N10", "length_angstrom": 1.357}
{"bond": "N10:C11", "length_angstrom": 1.377}
{"bond": "C11-C12", "length_angstrom": 1.506}
{"bond": "C12-O13", "length_angstrom": 1.389}
{"bond": "C12-C14", "length_angstrom": 1.540}
{"bond": "C14=O15", "length_angstrom": 1.203}
{"bond": "C12-C16", "length_angstrom": 1.519}
{"bond": "C16:C17", "length_angstrom": 1.380}
{"bond": "C17:C18", "length_angstrom": 1.397}
{"bond": "C18-S19", "length_angstrom": 1.746}
{"bond": "C18:N20", "length_angstrom": 1.335}
{"bond": "N20:C21", "length_angstrom": 1.330}
{"bond": "C21:N22", "length_angstrom": 1.330}
{"bond": "C11:C3", "length_angstrom": 1.371}
{"bond": "N22:C16", "length_angstrom": 1.344}
{"bond": "C7-H23", "length_angstrom": 1.086}
{"bond": "C7-H24", "length_angstrom": 1.088}
{"bond": "C8-H25", "length_angstrom": 1.093}
{"bond": "C8-H26", "length_angstrom": 1.091}
{"bond": "N9-H27", "length_angstrom": 1.012}
{"bond": "N9-H28", "length_angstrom": 1.010}
{"bond": "N10-H29", "length_angstrom": 1.009}
{"bond": "O13-H30", "length_angstrom": 0.969}
{"bond": "C14-H31", "length_angstrom": 1.098}
{"bond": "C17-H32", "length_angstrom": 1.078}
{"bond": "S19-H33", "length_angstrom": 1.338}
{"bond": "C21-H34", "length_angstrom": 1.082}

{"angle": "N1-C2-C3", "value_degrees": 178.6}
{"angle": "C2-C3-N4", "value_degrees": 121.0}
{"angle": "C2-C3-C11", "value_degrees": 128.1}
{"angle": "N4-C3-C11", "value_degrees": 110.9}
{"angle": "C3-N4-C5", "value_degrees": 104.1}
{"angle": "N4-C5-O6", "value_degrees": 128.3}
{"angle": "N4-C5-N10", "value_degrees": 113.2}
{"angle": "O6-C5-N10", "value_degrees": 118.5}
{"angle": "C5-O6-C7", "value_degrees": 115.1}
{"angle": "O6-C7-C8", "value_degrees": 110.9}
{"angle": "C7-C8-N9", "value_degrees": 109.7}
{"angle": "C5-N10-C11", "value_degrees": 106.8}
{"angle": "N10-C11-C12", "value_degrees": 124.0}
{"angle": "N10-C11-C3", "value_degrees": 105.0}

c1cnn(C[C@@H]2CC[C@H]3CCO[C@@]34N[C@H]4CC2)c1

{"bond": "C1:C2", "length_angstrom": 1.405}
{"bond": "C2:N3", "length_angstrom": 1.332}
{"bond": "N3:N4", "length_angstrom": 1.345}
{"bond": "N4-C5", "length_angstrom": 1.450}
{"bond": "C5-C6", "length_angstrom": 1.527}
{"bond": "C6-C7", "length_angstrom": 1.527}
{"bond": "C7-C8", "length_angstrom": 1.526}
{"bond": "C8-C9", "length_angstrom": 1.529}
{"bond": "C9-C10", "length_angstrom": 1.534}
{"bond": "C10-C11", "length_angstrom": 1.512}
{"bond": "C11-O12", "length_angstrom": 1.423}
{"bond": "O12-C13", "length_angstrom": 1.414}
{"bond": "C13-N14", "length_angstrom": 1.449}
{"bond": "N14-C15", "length_angstrom": 1.492}
{"bond": "C15-C16", "length_angstrom": 1.509}
{"bond": "C16-C17", "length_angstrom": 1.523}
{"bond": "N4:C18", "length_angstrom": 1.351}
{"bond": "C18:C1", "length_angstrom": 1.379}
{"bond": "C17-C6", "length_angstrom": 1.541}
{"bond": "C13-C9", "length_angstrom": 1.533}
{"bond": "C15-C13", "length_angstrom": 1.479}
{"bond": "C1-H19", "length_angstrom": 1.075}
{"bond": "C2-H20", "length_angstrom": 1.076}
{"bond": "C5-H21", "length_angstrom": 1.091}
{"bond": "C5-H22", "length_angstrom": 1.089}
{"bond": "C6-H23", "length_angstrom": 1.092}
{"bond": "C7-H24", "length_angstrom": 1.095}
{"bond": "C7-H25", "length_angstrom": 1.094}
{"bond": "C8-H26", "length_angstrom": 1.092}
{"bond": "C8-H27", "length_angstrom": 1.093}
{"bond": "C9-H28", "length_angstrom": 1.092}
{"bond": "C10-H29", "length_angstrom": 1.092}
{"bond": "C10-H30", "length_angstrom": 1.088}
{"bond": "C11-H31", "length_angstrom": 1.095}
{"bond": "C11-H32", "length_angstrom": 1.087}
{"bond": "N14-H33", "length_angstrom": 1.014}
{"bond": "C15-H34", "length_angstrom": 1.085}
{"bond": "C16-H35", "length_angstrom": 1.094}
{"bond": "C16-H36", "length_angstrom": 1.092}
{"bond": "C17-H37", "length_angstrom": 1.092}
{"bond": "C17-H38", "length_angstrom": 1.091}
{"bond": "C18-H39", "length_angstrom": 1.076}

{"angle": "C2-C1-C18", "value_degrees": 104.3}
{"angle": "C1-C2-N3", "value_degrees": 111.7}
{"angle": "C2-N3-N4", "value_degrees": 104.8}
{"angle": "N3-N4-C5", "value_degrees": 120.3}
{"angle": "N3-N4-C18", "value_degrees": 112.3}
{"angle": "C5-N4-C18", "value_degrees": 127.3}
{"angle": "N4-C5-C6", "value_degrees": 112.2}
{"angle": "C5-C6-C7", "value_degrees": 109.1}
{"angle": "C5-C6-C17", "value_degrees": 110.6}
{"angle": "C7-C6-C17", "value_degrees": 112.5}
{"angle": "C6-C7-C8", "value_degrees": 115.4}
{"angle": "C7-C8-C9", "value_degrees": 118.1}
{"angle": "C8-C9-C10", "value_degrees": 110.9}
{"angle": "C8-C9-C13", "value_degrees": 116.4}

C[S@@](=O)[C@@H](O)/C=C\Oc1ccccc1

{"bond": "C1-S2", "length_angstrom": 1.794}
{"bond": "S2=O3", "length_angstrom": 1.495}
{"bond": "S2-C4", "length_angstrom": 1.859}
{"bond": "C4-O5", "length_angstrom": 1.393}
{"bond": "C4-C6", "length_angstrom": 1.482}
{"bond": "C6=C7", "length_angstrom": 1.333}
{"bond": "C7-O8", "length_angstrom": 1.364}
{"bond": "O8-C9", "length_angstrom": 1.378}
{"bond": "C9:C10", "length_angstrom": 1.390}
{"bond": "C10:C11", "length_angstrom": 1.388}
{"bond": "C11:C12", "length_angstrom": 1.393}
{"bond": "C12:C13", "length_angstrom": 1.389}
{"bond": "C13:C14", "length_angstrom": 1.393}
{"bond": "C14:C9", "length_angstrom": 1.389}
{"bond": "C1-H15", "length_angstrom": 1.088}
{"bond": "C1-H16", "length_angstrom": 1.087}
{"bond": "C1-H17", "length_angstrom": 1.088}
{"bond": "C4-H18", "length_angstrom": 1.094}
{"bond": "O5-H19", "length_angstrom": 0.974}
{"bond": "C6-H20", "length_angstrom": 1.080}
{"bond": "C7-H21", "length_angstrom": 1.082}
{"bond": "C10-H22", "length_angstrom": 1.080}
{"bond": "C11-H23", "length_angstrom": 1.081}
{"bond": "C12-H24", "length_angstrom": 1.080}
{"bond": "C13-H25", "length_angstrom": 1.081}
{"bond": "C14-H26", "length_angstrom": 1.081}

{"angle": "C1-S2-O3", "value_degrees": 105.5}
{"angle": "C1-S2-C4", "value_degrees": 97.7}
{"angle": "O3-S2-C4", "value_degrees": 101.0}
{"angle": "S2-C4-O5", "value_degrees": 106.5}
{"angle": "S2-C4-C6", "value_degrees": 113.0}
{"angle": "O5-C4-C6", "value_degrees": 111.1}
{"angle": "C4-C6-C7", "value_degrees": 123.2}
{"angle": "C6-C7-O8", "value_degrees": 120.6}
{"angle": "C7-O8-C9", "value_degrees": 117.3}
{"angle": "O8-C9-C10", "value_degrees": 116.4}
{"angle": "O8-C9-C14", "value_degrees": 122.4}
{"angle": "C10-C9-C14", "value_degrees": 121.2}
{"angle": "C9-C10-C11", "value_degrees": 119.2}
{"angle": "C10-C11-C12", "value_degrees": 120.4}

C[S@@](=O)[C@H](O)/C=C/Oc1ccccc1

{"bond": "C1-S2", "length_angstrom": 1.793}
{"bond": "S2=O3", "length_angstrom": 1.496}
{"bond": "S2-C4", "length_angstrom": 1.869}
{"bond": "C4-O5", "length_angstrom": 1.389}
{"bond": "C4-C6", "length_angstrom": 1.491}
{"bond": "C6=C7", "length_angstrom": 1.330}
{"bond": "C7-O8", "length_angstrom": 1.363}
{"bond": "O8-C9", "length_angstrom": 1.375}
{"bond": "C9:C10", "length_angstrom": 1.389}
{"bond": "C10:C11", "length_angstrom": 1.393}
{"bond": "C11:C12", "length_angstrom": 1.388}
{"bond": "C12:C13", "length_angstrom": 1.393}
{"bond": "C13:C14", "length_angstrom": 1.387}
{"bond": "C14:C9", "length_angstrom": 1.390}
{"bond": "C1-H15", "length_angstrom": 1.089}
{"bond": "C1-H16", "length_angstrom": 1.088}
{"bond": "C1-H17", "length_angstrom": 1.087}
{"bond": "C4-H18", "length_angstrom": 1.092}
{"bond": "O5-H19", "length_angstrom": 0.979}
{"bond": "C6-H20", "length_angstrom": 1.083}
{"bond": "C7-H21", "length_angstrom": 1.082}
{"bond": "C10-H22", "length_angstrom": 1.081}
{"bond": "C11-H23", "length_angstrom": 1.081}
{"bond": "C12-H24", "length_angstrom": 1.080}
{"bond": "C13-H25", "length_angstrom": 1.081}
{"bond": "C14-H26", "length_angstrom": 1.080}

{"angle": "C1-S2-O3", "value_degrees": 105.9}
{"angle": "C1-S2-C4", "value_degrees": 96.5}
{"angle": "O3-S2-C4", "value_degrees": 100.9}
{"angle": "S2-C4-O5", "value_degrees": 105.2}
{"angle": "S2-C4-C6", "value_degrees": 107.3}
{"angle": "O5-C4-C6", "value_degrees": 114.9}
{"angle": "C4-C6-C7", "value_degrees": 121.9}
{"angle": "C6-C7-O8", "value_degrees": 120.8}
{"angle": "C7-O8-C9", "value_degrees": 117.1}
{"angle": "O8-C9-C10", "value_degrees": 122.7}
{"angle": "O8-C9-C14", "value_degrees": 116.3}
{"angle": "C10-C9-C14", "value_degrees": 121.0}
{"angle": "C9-C10-C11", "value_degrees": 119.0}
{"angle": "C10-C11-C12", "value_degrees": 120.7}